Relaxed molecules, calculated positions (Å). Atoms in the order of the SMILES, hydrogens last

**NC#CCCCO**

atom x y z
N1 2.262 1.550 -1.704
C2 1.040 1.205 -1.219
C3 -0.008 0.841 -0.745
C4 -1.287 0.408 -0.173
C5 -1.263 -1.001 0.426
C6 -0.249 -1.176 1.545
O7 1.083 -1.302 1.084
H8 2.383 1.335 -2.682
H9 2.522 2.503 -1.508
H10 -1.571 1.119 0.605
H11 -2.061 0.465 -0.941
H12 -1.053 -1.736 -0.353
H13 -2.261 -1.216 0.819
H14 -0.338 -0.343 2.254
H15 -0.459 -2.094 2.092
H16 1.257 -0.559 0.498

**CC(=O)CCOC(=S)Cc1cccs1**

atom x y z
C1 -1.921 0.581 1.546
C2 -1.251 -0.749 1.748
O3 -0.612 -1.013 2.741
C4 -1.424 -1.770 0.634
C5 -0.179 -2.602 0.437
O6 0.890 -1.752 -0.024
C7 0.951 -1.421 -1.307
S8 0.028 -2.013 -2.516
C9 2.001 -0.353 -1.495
C10 1.517 0.953 -0.934
C11 0.804 1.922 -1.586
C12 0.467 3.019 -0.748
C13 0.931 2.858 0.527
S14 1.766 1.377 0.713
H15 -2.961 0.438 1.248
H16 -1.419 1.104 0.730
H17 -1.863 1.174 2.453
H18 -2.252 -2.425 0.920
H19 -1.708 -1.285 -0.299
H20 0.178 -2.994 1.384
H21 -0.336 -3.400 -0.285
H22 2.203 -0.244 -2.556
H23 2.914 -0.671 -0.990
H24 0.536 1.846 -2.630
H25 -0.085 3.886 -1.076
H26 0.827 3.529 1.364

**CS(=O)(=O)C(=O)CCC(=O)O**

atom x y z
C1 -0.054 -1.607 -2.757
S2 -1.178 -0.983 -1.555
O3 -1.650 -2.063 -0.738
O4 -2.110 -0.096 -2.190
C5 -0.106 0.075 -0.511
O6 1.038 0.254 -0.829
C7 -0.815 0.674 0.668
C8 0.126 1.487 1.533
C9 1.135 0.610 2.224
O10 1.112 -0.592 2.244
O11 2.075 1.338 2.852
H12 -0.660 -2.236 -3.406
H13 0.374 -0.778 -3.310
H14 0.713 -2.191 -2.259
H15 -1.272 -0.143 1.226
H16 -1.629 1.287 0.276
H17 0.663 2.234 0.951
H18 -0.430 2.021 2.303
H19 2.670 0.708 3.278